**Acidities, calculated (isolated molecules, 298.15 K, ±0.6 kcal/mol)**

CC(=O)OC(O)C(=O)OCc1ccccc1

{"ion_formed": "[CH2-]C(=O)OC(O)C(=O)OCc1ccccc1", "atom": "C", "deprotonation_enthalpy_kcal_per_mol": 354.7}
{"ion_formed": "CC(=O)O[C-](O)C(=O)OCc1ccccc1", "atom": "C", "deprotonation_enthalpy_kcal_per_mol": 368.2}

CC(C#N)NC(=O)c1ccccc1

{"ion_formed": "CC(C#N)[N-]C(=O)c1ccccc1", "atom": "N", "deprotonation_enthalpy_kcal_per_mol": 338.3}
{"ion_formed": "C[C-](C#N)NC(=O)c1ccccc1", "atom": "C", "deprotonation_enthalpy_kcal_per_mol": 361.8}

Cc1nc(N=CC2CCNCC(NN)CN2)cc2ccccc12

{"ion_formed": "Cc1nc(N=CC2CC[N-]CC(NN)CN2)cc2ccccc12", "atom": "N", "deprotonation_enthalpy_kcal_per_mol": 379.6}
{"ion_formed": "Cc1nc(N=CC2CCNCC(N[NH-])CN2)cc2ccccc12", "atom": "N", "deprotonation_enthalpy_kcal_per_mol": 384.9}
{"ion_formed": "Cc1nc(N=CC2CCNCC([N-]N)CN2)cc2ccccc12", "atom": "N", "deprotonation_enthalpy_kcal_per_mol": 386.9}